Geometry and vibrations, computed (gas phase, Å, at the energy minimum):

**Cc1nnnn1CCC[C@H]1CC[C@]23CC[C@@H]2SC[C@H]3N1, C14H23N5S**

43
Cc1nnnn1CCC[C@H]1CC[C@]23CC[C@@H]2SC[C@H]3N1 C14H23N5S
C -1.2212 2.6351 1.1145
C -0.8253 3.1518 -0.2166
N -1.5476 3.9255 -1.0022
N -0.7873 4.1516 -2.1022
N 0.3518 3.5516 -2.0063
N 0.3464 2.9093 -0.8240
C 1.4730 2.1090 -0.3729
C 2.1623 1.3841 -1.5198
C 1.2801 0.4651 -2.3632
C 0.5198 -0.6449 -1.6423
C 1.4325 -1.5087 -0.7485
C 0.7280 -2.5725 0.1287
C -0.3169 -1.7526 0.8885
C 0.4660 -1.1504 2.1244
C -0.1042 -2.3714 2.9464
C -1.2699 -2.2391 1.9567
S -2.7616 -2.9107 1.1606
C -2.6851 -1.2963 0.2408
C -1.2285 -1.2381 -0.2372
N -0.6308 -0.0850 -0.8886
H -2.2347 2.9616 1.3260
H -0.5603 3.0135 1.8938
H -1.1774 1.5466 1.1171
H 1.0717 1.4019 0.3492
H 2.1859 2.7644 0.1290
H 2.9899 0.8218 -1.0842
H 2.6050 2.1266 -2.1826
H 0.5578 1.0733 -2.9129
H 1.9184 0.0002 -3.1177
H 0.1233 -1.3171 -2.4191
H 2.1676 -1.9837 -1.4015
H 1.9902 -0.8512 -0.0789
H 1.4697 -3.0477 0.7723
H 0.2670 -3.3497 -0.4817
H 1.5481 -1.0936 2.0253
H 0.0709 -0.2080 2.5000
H 0.5106 -3.2560 2.8024
H -0.3225 -2.2230 3.9998
H -1.7108 -1.3047 2.3205
H -3.3848 -1.3364 -0.5915
H -2.9745 -0.4954 0.9229
H -1.2224 -2.0730 -0.9564
H -1.2703 0.3163 -1.5689

Vibrational wavenumbers, cm⁻¹: 30, 40, 50, 76, 94, 139, 150, 169, 206, 224, 238, 256, 269, 285, 288, 307, 327, 370, 384, 420, 438, 475, 494, 517, 546, 568, 593, 618, 645, 662, 681, 686, 732, 740, 801, 806, 810, 832, 842, 858, 903, 912, 933, 954, 963, 976, 1002, 1008, 1018, 1027, 1044, 1062, 1075, 1083, 1103, 1106, 1107, 1113, 1124, 1138, 1152, 1154, 1172, 1194, 1211, 1216, 1225, 1237, 1239, 1256, 1270, 1288, 1292, 1316, 1321, 1330, 1341, 1347, 1365, 1386, 1394, 1405, 1412, 1422, 1428, 1448, 1465, 1468, 1476, 1483, 1486, 1490, 1493, 1496, 1500, 1502, 1509, 1521, 1528, 1578, 2915, 2936, 2975, 3036, 3040, 3045, 3048, 3051, 3051, 3059, 3065, 3079, 3083, 3090, 3096, 3102, 3118, 3127, 3130, 3131, 3156, 3159, 3464
Zero-point energy: 234.6 kcal/mol
Entropy at 298.15 K (vibrations below 60 cm^-1 counted as 60): 560.7 J/(mol K)
Rotational constants (GHz): 0.551, 0.214, 0.189

**O=C1[C@H](CF)CC[C@@H]1C1CC1, C9H13FO**

24
O=C1[C@H](CF)CC[C@@H]1C1CC1 C9H13FO
O 0.5094 2.0964 0.9746
C -0.0871 1.2766 0.3218
C -1.5794 0.9637 0.4764
C -1.9544 0.7736 1.9241
F -1.3038 -0.3514 2.4234
C -1.8217 -0.2296 -0.4491
C -0.7395 -0.0907 -1.5310
C 0.4983 0.3914 -0.7694
C 1.2576 -0.7433 -0.1180
C 2.6843 -0.5306 0.2839
C 2.3568 -1.4131 -0.8925
H -2.1119 1.8474 0.1090
H -1.6326 1.6286 2.5162
H -3.0242 0.6103 2.0467
H -1.6773 -1.1549 0.1082
H -2.8278 -0.2426 -0.8631
H -1.0439 0.6638 -2.2593
H -0.5565 -1.0204 -2.0669
H 1.1890 0.9727 -1.3811
H 0.6681 -1.3772 0.5323
H 3.0305 -1.0017 1.1905
H 3.1121 0.4403 0.0835
H 2.4841 -2.4786 -0.7801
H 2.5698 -1.0305 -1.8802

Vibrational wavenumbers, cm⁻¹: 38, 62, 99, 125, 163, 218, 270, 285, 296, 396, 503, 508, 596, 646, 677, 770, 794, 830, 836, 880, 905, 935, 951, 966, 982, 1035, 1050, 1060, 1069, 1077, 1106, 1137, 1159, 1182, 1195, 1201, 1228, 1233, 1262, 1276, 1295, 1312, 1333, 1347, 1373, 1418, 1425, 1476, 1498, 1509, 1513, 1519, 1799, 3030, 3044, 3066, 3067, 3076, 3107, 3120, 3126, 3143, 3152, 3159, 3230, 3245
Zero-point energy: 129.2 kcal/mol
Entropy at 298.15 K (vibrations below 60 cm^-1 counted as 60): 425.0 J/(mol K)
Rotational constants (GHz): 1.639, 0.824, 0.759

**OCc1ccc2cc[nH]c2c1, C9H9NO**

20
OCc1ccc2cc[nH]c2c1 C9H9NO
O 1.5314 2.6796 -1.7284
C 1.8671 1.2994 -1.7441
C 1.0359 0.4756 -0.7945
C 1.6436 -0.5400 -0.0314
C 0.9147 -1.3335 0.8359
C -0.4617 -1.1095 0.9623
C -1.5043 -1.6998 1.7492
C -2.6567 -1.0353 1.4422
N -2.3932 -0.0616 0.5044
C -1.0551 -0.0829 0.1946
C -0.3263 0.7130 -0.6865
H 1.5875 2.9786 -0.8182
H 2.9271 1.1523 -1.5196
H 1.7017 0.9798 -2.7725
H 2.7103 -0.6950 -0.1288
H 1.4032 -2.1052 1.4149
H -1.4113 -2.5119 2.4484
H -3.6560 -1.1773 1.8144
H -3.0676 0.5733 0.1239
H -0.7903 1.5002 -1.2662

Vibrational wavenumbers, cm⁻¹: 30, 114, 199, 237, 274, 336, 359, 397, 426, 457, 535, 599, 615, 639, 728, 759, 777, 806, 829, 871, 882, 910, 956, 963, 1002, 1063, 1088, 1109, 1150, 1170, 1209, 1232, 1272, 1309, 1340, 1375, 1384, 1422, 1443, 1488, 1515, 1542, 1554, 1620, 1674, 3023, 3086, 3172, 3186, 3194, 3252, 3271, 3694, 3831
Zero-point energy: 102.0 kcal/mol
Entropy at 298.15 K (vibrations below 60 cm^-1 counted as 60): 390.5 J/(mol K)
Rotational constants (GHz): 2.737, 0.743, 0.597

**COc1ccc([C@H]2C=CCC[C@H]2C(F)F)cc1, C14H16F2O**

33
COc1ccc([C@H]2C=CCC[C@H]2C(F)F)cc1 C14H16F2O
C 2.2898 -4.5029 -0.9986
O 2.5188 -3.1417 -1.3064
C 1.7448 -2.2295 -0.6607
C 0.7340 -2.5504 0.2403
C 0.0031 -1.5276 0.8428
C 0.2516 -0.1869 0.5673
C -0.5937 0.8964 1.2160
C 0.2375 2.0906 1.5986
C 0.1597 3.2796 0.9980
C -0.7583 3.5715 -0.1525
C -1.3410 2.2986 -0.7555
C -1.7904 1.3551 0.3545
C -2.5660 0.1903 -0.2022
F -3.6705 0.6370 -0.8640
F -3.0204 -0.6009 0.8130
C 1.2839 0.1123 -0.3287
C 2.0194 -0.8899 -0.9385
H 2.9992 -5.0683 -1.5931
H 1.2743 -4.8031 -1.2619
H 2.4628 -4.7005 0.0607
H 0.5049 -3.5759 0.4844
H -0.7838 -1.7891 1.5382
H -1.0032 0.4647 2.1322
H 0.9469 1.9437 2.4041
H 0.7870 4.0889 1.3521
H -0.2193 4.1361 -0.9156
H -1.5677 4.2241 0.1886
H -0.5883 1.7985 -1.3696
H -2.1806 2.5389 -1.4058
H -2.4834 1.8913 1.0108
H -1.9976 -0.4386 -0.8862
H 1.5271 1.1455 -0.5359
H 2.8196 -0.6575 -1.6266

Vibrational wavenumbers, cm⁻¹: 42, 46, 74, 92, 100, 137, 157, 182, 203, 232, 265, 302, 341, 352, 369, 425, 430, 475, 481, 506, 531, 559, 577, 632, 652, 686, 745, 756, 784, 829, 830, 851, 885, 917, 953, 962, 985, 988, 998, 1031, 1057, 1072, 1082, 1094, 1108, 1123, 1130, 1166, 1175, 1183, 1200, 1211, 1216, 1238, 1258, 1279, 1295, 1308, 1332, 1337, 1340, 1372, 1379, 1391, 1398, 1426, 1449, 1456, 1480, 1485, 1507, 1508, 1518, 1552, 1626, 1661, 1703, 3020, 3022, 3029, 3044, 3048, 3067, 3090, 3103, 3106, 3152, 3159, 3174, 3182, 3185, 3205, 3220
Zero-point energy: 172.0 kcal/mol
Entropy at 298.15 K (vibrations below 60 cm^-1 counted as 60): 516.3 J/(mol K)
Rotational constants (GHz): 0.752, 0.289, 0.241

**O=C(Cl)CC(=O)CCl, C4H4Cl2O2**

12
O=C(Cl)CC(=O)CCl C4H4Cl2O2
O -1.5731 -0.0474 1.2776
C -1.5329 -0.4916 0.1789
Cl -2.7337 -1.6716 -0.3768
C -0.5423 -0.1410 -0.8972
C 0.5562 0.7764 -0.3960
O 0.7707 1.8398 -0.9234
C 1.3854 0.3556 0.8014
Cl 1.6604 -1.4009 0.8667
H -0.1197 -1.0675 -1.2848
H -1.0715 0.3566 -1.7084
H 2.3456 0.8564 0.7540
H 0.8549 0.6353 1.7080

Vibrational wavenumbers, cm⁻¹: 30, 59, 73, 169, 220, 278, 403, 462, 472, 484, 552, 751, 767, 836, 923, 962, 1006, 1173, 1181, 1264, 1296, 1341, 1433, 1455, 1780, 1836, 3078, 3100, 3134, 3177
Zero-point energy: 48.2 kcal/mol
Entropy at 298.15 K (vibrations below 60 cm^-1 counted as 60): 396.3 J/(mol K)
Rotational constants (GHz): 1.981, 0.905, 0.727

**ClC(Cl)c1ccco1, C5H4Cl2O**

12
ClC(Cl)c1ccco1 C5H4Cl2O
Cl 0.9994 -1.3690 -2.4732
C -0.3197 -1.2962 -1.2809
Cl -1.8696 -1.0354 -2.1146
C -0.0702 -0.2655 -0.2591
C 0.0961 -0.3635 1.0842
C 0.3164 0.9715 1.5496
C 0.2643 1.7613 0.4498
O 0.0292 1.0225 -0.6653
H -0.3738 -2.2699 -0.8096
H 0.0649 -1.2681 1.6649
H 0.4921 1.2940 2.5595
H 0.3708 2.8184 0.2947

Vibrational wavenumbers, cm⁻¹: 54, 104, 170, 252, 344, 390, 606, 679, 712, 758, 775, 777, 834, 885, 902, 958, 1032, 1102, 1189, 1223, 1228, 1298, 1306, 1430, 1541, 1635, 3156, 3262, 3273, 3296
Zero-point energy: 50.3 kcal/mol
Entropy at 298.15 K (vibrations below 60 cm^-1 counted as 60): 365.0 J/(mol K)
Rotational constants (GHz): 2.418, 1.012, 0.861